**Electron affinities of radicals (computed, isolated molecules, 298.15 K, ±2 kJ/mol)**

{"radical": "CCC(C)[CH]C(N)=O", "anion": "CCC(C)[CH-]C(N)=O", "electron_affinity_kj_per_mol": 143.9}
{"radical": "CCC(C)CC([NH])=O", "anion": "CCC(C)CC([NH-])=O", "electron_affinity_kj_per_mol": 276.2}
{"radical": "[C]#Cc1ncco1", "anion": "[C-]#Cc1ncco1", "electron_affinity_kj_per_mol": 346.1}
{"radical": "C=C(C)CC([O])C(O)C(=O)OC", "anion": "C=C(C)CC([O-])C(O)C(=O)OC", "electron_affinity_kj_per_mol": 279.9}
{"radical": "C=C(C)CC(O)[C](O)C(=O)OC", "anion": "C=C(C)CC(O)[C-](O)C(=O)OC", "electron_affinity_kj_per_mol": 155.6}
{"radical": "C=C(C)CC(O)C([O])C(=O)OC", "anion": "C=C(C)CC(O)C([O-])C(=O)OC", "electron_affinity_kj_per_mol": 293.1}
{"radical": "[O]C(=O)CCCCCS", "anion": "O=C([O-])CCCCCS", "electron_affinity_kj_per_mol": 340.0}
{"radical": "O=C(O)[CH]CCCCS", "anion": "O=C(O)[CH-]CCCCS", "electron_affinity_kj_per_mol": 179.3}
{"radical": "O=C(O)CCCCC[S]", "anion": "O=C(O)CCCCC[S-]", "electron_affinity_kj_per_mol": 206.0}